Tautomeric equilibria (computed, isolated molecules, 298.15 K, ±0.02 eV)

tautomer A: tautomer B | ΔH (A to B) (eV) | ΔG (A to B) (eV)
OC=CC(CCF)C1CO1: O=CCC(CCF)C1CO1 | -0.400 | -0.390
COC(=O)c1cccc(=S)[nH]1: COC(=O)c1cccc(S)n1 | 0.031 | 0.014